# Bond dissociation enthalpies (calculated, isolated molecules, 298.15 K, from a machine-learned potential, ±0.6 kcal/mol)

## NS(=O)(=O)c1cccc2c1CCCC2

bond	radicals formed	bond dissociation enthalpy (kcal/mol)
N-S	[NH2] + O=[S](=O)c1cccc2c1CCCC2	76.1
C-S	N[S](=O)=O + [c]1cccc2c1CCCC2	83.8
C-H	NS(=O)(=O)c1cccc2c1[CH]CCC2 + [H]	85.9
C-H	NS(=O)(=O)c1cccc2c1CCC[CH]2 + [H]	86.2
C-H	NS(=O)(=O)c1cccc2c1C[CH]CC2 + [H]	98.7
C-H	NS(=O)(=O)c1cccc2c1CC[CH]C2 + [H]	99.0
N-H	[NH]S(=O)(=O)c1cccc2c1CCCC2 + [H]	105.4
C-H	NS(=O)(=O)c1cc[c]c2c1CCCC2 + [H]	112.4
C-H	NS(=O)(=O)c1c[c]cc2c1CCCC2 + [H]	113.3
C-H	NS(=O)(=O)c1[c]ccc2c1CCCC2 + [H]	113.9

## NS(=O)(=O)c1cccc2cccc(NS(=O)(=O)c3ccccc3)c12

bond	radicals formed	bond dissociation enthalpy (kcal/mol)
N-S	[NH]c1cccc2cccc(S(N)(=O)=O)c12 + O=[S](=O)c1ccccc1	59.9
N-S	[NH2] + O=[S](=O)c1cccc2cccc(NS(=O)(=O)c3ccccc3)c12	76.7
C-S	N[S](=O)=O + O=S(=O)(Nc1cccc2ccc[c]c12)c1ccccc1	80.4
C-S	NS(=O)(=O)c1cccc2cccc(N[S](=O)=O)c12 + [c]1ccccc1	86.5
N-H	NS(=O)(=O)c1cccc2cccc([N]S(=O)(=O)c3ccccc3)c12 + [H]	88.4
C-N	NS(=O)(=O)c1cccc2ccc[c]c12 + [NH]S(=O)(=O)c1ccccc1	102.3
N-H	[NH]S(=O)(=O)c1cccc2cccc(NS(=O)(=O)c3ccccc3)c12 + [H]	108.0
C-H	NS(=O)(=O)c1cccc2cccc(NS(=O)(=O)c3cc[c]cc3)c12 + [H]	113.2
C-H	NS(=O)(=O)c1cccc2cccc(NS(=O)(=O)c3c[c]ccc3)c12 + [H]	113.2
C-H	NS(=O)(=O)c1cc[c]c2cccc(NS(=O)(=O)c3ccccc3)c12 + [H]	113.3
C-H	NS(=O)(=O)c1[c]ccc2cccc(NS(=O)(=O)c3ccccc3)c12 + [H]	113.4
C-H	NS(=O)(=O)c1cccc2c[c]cc(NS(=O)(=O)c3ccccc3)c12 + [H]	113.5
C-H	NS(=O)(=O)c1cccc2cc[c]c(NS(=O)(=O)c3ccccc3)c12 + [H]	113.6
C-H	NS(=O)(=O)c1c[c]cc2cccc(NS(=O)(=O)c3ccccc3)c12 + [H]	113.6
C-H	NS(=O)(=O)c1cccc2[c]ccc(NS(=O)(=O)c3ccccc3)c12 + [H]	113.7
C-H	NS(=O)(=O)c1cccc2cccc(NS(=O)(=O)c3[c]cccc3)c12 + [H]	114.4

## NS(=O)(=O)c1cccc2ccccc12

bond	radicals formed	bond dissociation enthalpy (kcal/mol)
N-S	[NH2] + O=[S](=O)c1cccc2ccccc12	76.8
C-S	N[S](=O)=O + [c]1cccc2ccccc12	83.7
N-H	[NH]S(=O)(=O)c1cccc2ccccc12 + [H]	105.8
C-H	NS(=O)(=O)c1cccc2ccc[c]c12 + [H]	112.1
C-H	NS(=O)(=O)c1cccc2cc[c]cc12 + [H]	112.9
C-H	NS(=O)(=O)c1cccc2c[c]ccc12 + [H]	113.1
C-H	NS(=O)(=O)c1cccc2[c]cccc12 + [H]	113.2
C-H	NS(=O)(=O)c1cc[c]c2ccccc12 + [H]	113.3
C-H	NS(=O)(=O)c1c[c]cc2ccccc12 + [H]	113.4
C-H	NS(=O)(=O)c1[c]ccc2ccccc12 + [H]	114.2